**Proton affinities (computed, isolated molecules, 298.15 K, machine-learned potential, ±0.5 kcal/mol)**

CC(=O)NCC(=O)N(C)CN

ion formed: atom | proton affinity (kcal/mol)
CC(=O)NCC(=O)N(C)C[NH3+]: N | 229.6
CC(=O)NCC(=[OH+])N(C)CN: O | 226.8
CC(=[OH+])NCC(=O)N(C)CN: O | 226.0

CC(=O)NCC(=O)N(C)CS

CC(=O)NCC(=[OH+])N(C)CS: O | 222.2
CC(=[OH+])NCC(=O)N(C)CS: O | 221.5
CC(=O)NCC(=O)N(C)C[SH2+]: S | 204.5